Geometry and vibrations (computed, gas phase, Å, at the energy minimum)

CC(=O)O[C@H]1C[C@H](C(F)(F)F)CO1, C7H9F3O3

22
CC(=O)O[C@H]1C[C@H](C(F)(F)F)CO1
C -3.24 1.38 0.88
C -1.96 0.92 1.51
O -1.63 1.11 2.65
O -1.21 0.23 0.61
C 0.09 -0.18 1.06
C 0.53 -1.32 0.17
C 1.03 -0.57 -1.07
C 2.20 -1.24 -1.72
F 2.62 -0.56 -2.80
F 3.25 -1.35 -0.90
F 1.89 -2.48 -2.13
C 1.38 0.84 -0.53
O 1.02 0.84 0.85
H -3.73 0.55 0.39
H -3.01 2.13 0.13
H -3.88 1.80 1.64
H 0.06 -0.38 2.13
H 1.35 -1.84 0.66
H -0.27 -2.02 -0.04
H 0.25 -0.51 -1.82
H 2.44 1.06 -0.60
H 0.81 1.60 -1.07

Harmonic vibrations (cm^-1): 23, 43, 55, 80, 97, 126, 161, 215, 234, 312, 373, 405, 437, 519, 520, 580, 604, 635, 659, 713, 779, 826, 890, 941, 962, 975, 988, 1022, 1032, 1072, 1078, 1116, 1151, 1174, 1211, 1216, 1259, 1268, 1308, 1318, 1336, 1350, 1387, 1410, 1418, 1434, 1480, 1488, 1493, 1531, 1818, 3065, 3072, 3091, 3108, 3132, 3141, 3160, 3164, 3183
Zero-point energy: 103.8 kcal/mol
Entropy at 298.15 K (vibrations below 60 cm^-1 counted as 60): 471.1 J/(mol K)
Rotational constants (GHz): 2.058, 0.370, 0.362

C[Si](C)(C)[C@H]1NC[C@H]2SCN(C(F)F)[C@@H]21, C9H18F2N2SSi

33
C[Si](C)(C)[C@H]1NC[C@H]2SCN(C(F)F)[C@@H]21
C 1.86 -1.56 -2.31
Si 1.35 -0.98 -0.61
C 2.82 -0.16 0.20
C 0.78 -2.41 0.44
C -0.12 0.19 -0.86
N -1.12 -0.63 -1.66
C -2.49 -0.41 -1.13
C -2.32 0.85 -0.31
S -3.37 1.30 1.08
C -1.92 1.99 1.98
N -0.75 1.80 1.11
C 0.48 1.86 1.78
F 0.64 0.88 2.73
F 0.57 3.03 2.45
C -0.98 0.59 0.34
H 2.17 -0.72 -2.94
H 1.05 -2.08 -2.81
H 2.71 -2.24 -2.25
H 3.69 -0.82 0.11
H 3.09 0.78 -0.28
H 2.67 0.02 1.26
H -0.11 -2.88 0.01
H 1.56 -3.18 0.50
H 0.54 -2.09 1.45
H 0.16 1.10 -1.40
H -1.07 -0.36 -2.63
H -2.79 -1.25 -0.50
H -3.20 -0.32 -1.95
H -2.22 1.71 -0.98
H -1.82 1.45 2.93
H -2.06 3.05 2.17
H 1.32 1.77 1.09
H -1.09 -0.28 1.00

Harmonic vibrations (cm^-1): 25, 58, 71, 79, 104, 134, 141, 156, 159, 171, 190, 196, 198, 215, 243, 254, 280, 321, 358, 388, 462, 476, 539, 565, 570, 634, 682, 693, 697, 705, 730, 738, 764, 798, 824, 837, 861, 867, 882, 926, 928, 953, 974, 1010, 1043, 1059, 1111, 1120, 1149, 1179, 1202, 1211, 1225, 1262, 1266, 1283, 1285, 1288, 1292, 1313, 1332, 1365, 1368, 1386, 1416, 1425, 1439, 1459, 1464, 1469, 1470, 1478, 1487, 1520, 1521, 2969, 2990, 3023, 3026, 3027, 3045, 3049, 3058, 3099, 3104, 3107, 3117, 3117, 3120, 3123, 3137, 3154, 3561
Zero-point energy: 169.5 kcal/mol
Entropy at 298.15 K (vibrations below 60 cm^-1 counted as 60): 560.2 J/(mol K)
Rotational constants (GHz): 0.623, 0.405, 0.282

C#CC[C@H]1CC[C@H](c2ccc(OC)cc2)C1=O, C15H16O2

33
C#CC[C@H]1CC[C@H](c2ccc(OC)cc2)C1=O
C -4.92 1.88 3.44
C -3.78 1.49 3.34
C -2.41 1.03 3.18
C -2.05 0.78 1.72
C -2.07 2.00 0.79
C -1.16 1.56 -0.37
C 0.00 0.84 0.32
C 0.80 -0.11 -0.52
C 0.21 -1.27 -1.03
C 0.92 -2.16 -1.81
C 2.27 -1.91 -2.10
O 2.89 -2.83 -2.87
C 4.26 -2.61 -3.16
C 2.88 -0.76 -1.60
C 2.13 0.12 -0.81
C -0.65 0.21 1.55
O -0.14 -0.59 2.29
H -5.92 2.21 3.53
H -1.72 1.78 3.59
H -2.25 0.11 3.74
H -2.73 0.03 1.31
H -1.63 2.85 1.30
H -3.07 2.28 0.47
H -1.69 0.86 -1.02
H -0.83 2.39 -0.99
H 0.68 1.60 0.72
H -0.83 -1.49 -0.81
H 0.47 -3.06 -2.21
H 4.85 -2.58 -2.25
H 4.40 -1.68 -3.71
H 4.57 -3.44 -3.78
H 3.91 -0.54 -1.80
H 2.62 1.00 -0.42

Harmonic vibrations (cm^-1): 15, 20, 51, 66, 92, 112, 120, 175, 198, 234, 235, 269, 304, 330, 351, 381, 402, 423, 453, 508, 528, 552, 582, 591, 644, 646, 650, 710, 732, 759, 806, 821, 840, 847, 878, 900, 940, 946, 960, 973, 991, 1009, 1031, 1079, 1085, 1124, 1140, 1147, 1172, 1176, 1183, 1198, 1214, 1225, 1252, 1269, 1281, 1298, 1306, 1323, 1337, 1341, 1349, 1373, 1384, 1455, 1480, 1481, 1498, 1506, 1509, 1518, 1557, 1631, 1668, 1797, 2176, 3012, 3014, 3021, 3034, 3045, 3048, 3089, 3096, 3115, 3122, 3158, 3167, 3174, 3206, 3221, 3464
Zero-point energy: 171.0 kcal/mol
Entropy at 298.15 K (vibrations below 60 cm^-1 counted as 60): 533.4 J/(mol K)
Rotational constants (GHz): 1.733, 0.178, 0.175